## Electron affinities of radicals, calculated (gas phase, 298.15 K, machine-learned potential, ±0.5 kcal/mol)

radical	anion	electron affinity (kcal/mol)
COC(O)C[CH]C#N	COC(O)C[CH-]C#N	43.2
COC(=O)[CH]CO	COC(=O)[CH-]CO	44.7
COC(=O)[CH]C(C)O	COC(=O)[CH-]C(C)O	45.7
COC(=O)CC[O]	COC(=O)CC[O-]	50.3
COC(=O)CC(C)[O]	COC(=O)CC(C)[O-]	51.5
COC([O])CC1CC1	COC([O-])CC1CC1	55.1
COC([O])CC(C)C	COC([O-])CC(C)C	55.5
COC([O])CCl	COC([O-])CCl	65.4
COC([O])CCC#N	COC([O-])CCC#N	67.8